Gate cut from germanium, Ge49H68, heated, 1.5 ps at each temperature, computed:

{"temperature (K)": "300", "bonds left from before heating": "100%", "pieces": "1", "outcome": "holds its shape"}
{"temperature (K)": "700", "bonds left from before heating": "100%", "pieces": "1", "outcome": "holds its shape"}
{"temperature (K)": "1100", "bonds left from before heating": "100%", "pieces": "1", "outcome": "holds its shape"}
{"temperature (K)": "1600", "bonds left from before heating": "100%", "pieces": "1", "outcome": "holds its shape"}
{"temperature (K)": "2200", "bonds left from before heating": "98%", "pieces": "2", "outcome": "loses a piece"}

Pieces at the end of 2200 K: Ge48H66 and GeH2


House cut from germanium, Ge37H34, heated, 1.5 ps at each temperature:

temperature (K): 300, 700, 1100, 1600, 2200
bonds left from before heating: 100%, 99%, 98%, 97%, 88%
pieces: 1, 1, 1, 1, 2
outcome: holds its shape, holds its shape, holds its shape, holds its shape, loses a piece

Pieces at the end of 2200 K: Ge36H32 and GeH2


Ladder cut from copper chloride, Cu14Cl14:

Root-mean-square spreads of the atoms along three axes (Å): as cut 4.0 × 3.7 × 0.9, relaxed 3.0 × 2.4 × 1.4

Energy released: 15.6 eV, ±2%

As cut (Å):
Cu (-5.34, -0.01, 0.01); Cu (-5.32, 0.05, 5.33); Cu (-5.32, -0.04, 10.63); Cl (-4.03, -1.34, 4.00); Cl (-3.97, -1.31, 9.31); Cl (-4.00, 1.34, 1.35); Cl (-3.98, 1.33, 6.63); Cl (-4.01, 1.35, 11.93); Cu (-2.64, 0.03, 2.66); Cu (-2.69, 0.03, 7.96); Cu (-2.68, 0.02, 13.30); Cl (-1.33, -1.34, 6.59); Cl (-1.30, -1.32, 11.93); Cu (0.00, 0.02, 5.33); Cu (0.01, -0.00, 10.64); Cl (1.32, 1.33, 6.64); Cl (1.34, 1.31, 11.96); Cu (2.64, 0.02, 2.66); Cu (2.66, 0.00, 7.92); Cu (2.64, -0.01, 13.29); Cl (3.99, -1.34, 1.34); Cl (3.98, -1.33, 6.64); Cl (3.97, -1.36, 11.97); Cl (4.01, 1.30, 3.99); Cl (3.96, 1.33, 9.27); Cu (5.32, -0.03, -0.01); Cu (5.32, 0.00, 5.34); Cu (5.30, -0.00, 10.60)

Relaxed (Å):
Cu -1.31 1.23 3.91
Cu -2.93 -0.66 4.79
Cu -4.21 -0.10 8.27
Cl -2.81 -2.47 3.62
Cl -4.55 -1.84 7.08
Cl -0.54 0.72 1.90
Cl -2.66 1.33 5.62
Cl -3.86 1.56 9.55
Cu -1.50 -1.06 2.66
Cu -2.41 -1.84 7.14
Cu -2.33 0.20 10.13
Cl -0.29 -1.80 7.00
Cl -0.90 -1.24 10.81
Cu -0.26 0.19 7.79
Cu 0.28 0.42 11.46
Cl -0.20 2.13 8.71
Cl 1.52 1.98 12.21
Cu 1.07 -0.18 3.76
Cu 1.86 2.14 8.15
Cu 2.98 0.67 11.38
Cl 1.33 -2.29 3.23
Cl 3.34 -1.44 6.90
Cl 4.44 -0.64 10.57
Cl 1.17 1.72 4.89
Cl 3.89 2.26 7.49
Cu 2.33 -2.03 5.10
Cu 2.32 0.34 6.14
Cu 4.13 0.71 8.96


Snake cut from calcium oxide, Ca13O13, heated, 1.5 ps at each temperature:

{"temperature (K)": "300", "bonds left from before heating": "100%", "pieces": "1", "outcome": "holds its shape"}
{"temperature (K)": "700", "bonds left from before heating": "100%", "pieces": "1", "outcome": "bends but holds"}
{"temperature (K)": "1100", "bonds left from before heating": "100%", "pieces": "1", "outcome": "bends but holds"}
{"temperature (K)": "1600", "bonds left from before heating": "100%", "pieces": "1", "outcome": "holds its shape"}
{"temperature (K)": "2200", "bonds left from before heating": "100%", "pieces": "1", "outcome": "bends but holds"}